Heats of reaction (calculated, gas phase, 298.15 K, from a machine-learned potential, ±4 kJ/mol)

| reaction | reaction enthalpy (kJ/mol) | ΔG (kJ/mol) |
| --- | --- | --- |
| CC(CCO)Oc1[nH]nc(F)c1C(F)(F)F + C → CC + OCCCOc1[nH]nc(F)c1C(F)(F)F | 31.0 | 26.4 |
| CC(CCO)Oc1[nH]nc(F)c1C(F)(F)F + C → Cc1c(F)n[nH]c1OC(C)CCO + FC(F)F | 15.6 | 4.2 |
| CC(CCO)Oc1[nH]nc(F)c1C(F)(F)F + ClCl → CC(Oc1[nH]nc(F)c1C(F)(F)F)C(Cl)CO + Cl | -126.0 | -122.4 |
| CC(CCO)Oc1[nH]nc(F)c1C(F)(F)F → CC(CC=O)Oc1[nH]nc(F)c1C(F)(F)F + [H][H] | 75.5 | 37.5 |
| CC(CCO)Oc1[nH]nc(F)c1C(F)(F)F + ClCl → CC(Cl)(CCO)Oc1[nH]nc(F)c1C(F)(F)F + Cl | -122.5 | -118.9 |
| CC(CCO)Oc1[nH]nc(F)c1C(F)(F)F → C=CC(C)Oc1[nH]nc(F)c1C(F)(F)F + O | 48.4 | -1.8 |